**Calculated geometry and vibrations (gas phase, Å, at the energy minimum)**

**N#C[C@@H]1CNCN1C(=O)N(/C=N\O)C1CCCCC1, C12H19N5O2**

38
N#C[C@@H]1CNCN1C(=O)N(/C=N\O)C1CCCCC1
H 2.1191 1.1310 -3.8108
H -3.0744 -0.4758 2.0914
C 0.2542 -0.1442 -1.3521
N 2.3384 0.3199 1.1798
H -0.1564 2.0963 -3.9510
H -0.8648 0.4985 -3.8011
N -0.9650 -1.4399 3.8255
H 2.3959 -0.1540 -1.5558
C 1.2000 0.7176 0.7642
N 0.2121 -0.0706 0.1261
H 1.2281 0.3670 -5.1164
H -1.2744 -2.2700 3.3333
H -0.5815 -0.7913 -1.6175
H -0.9121 1.6420 -1.6105
O 2.5323 -1.0470 1.0000
O -2.0804 -0.1374 0.0336
C 1.5448 -0.7723 -1.8548
C 1.2732 0.4732 -4.0318
C -1.0567 -0.0473 0.6856
H 2.4432 -1.3211 -3.7344
H 0.7078 -1.5676 -3.6688
N -3.3471 2.5231 2.9887
H 0.4573 0.0480 3.5371
C -2.3770 0.1044 2.6967
H 1.6817 -1.7500 -1.3954
C -2.1075 -0.5698 4.0630
C 1.5103 -0.8834 -3.3774
C -0.0079 1.1114 -3.5072
H 1.0026 1.7688 0.9383
H 0.5408 -1.2770 2.3558
H 3.4083 -1.1741 1.3735
C -2.9147 1.4617 2.8356
N -1.0587 0.1002 2.0648
H -1.8338 0.1849 4.7996
H 0.8355 1.8967 -1.6915
H -2.9693 -1.1208 4.4258
C 0.0224 1.2247 -1.9864
C -0.1265 -0.6557 2.9449

Frequencies (harmonic, cm-1): 28, 39, 63, 76, 81, 98, 126, 135, 142, 182, 215, 225, 234, 248, 288, 296, 337, 353, 404, 426, 444, 453, 480, 500, 528, 540, 557, 632, 650, 693, 754, 795, 803, 808, 848, 860, 871, 883, 904, 912, 926, 942, 957, 970, 992, 1012, 1033, 1044, 1054, 1076, 1095, 1109, 1127, 1135, 1141, 1171, 1202, 1218, 1230, 1251, 1284, 1292, 1295, 1304, 1329, 1340, 1344, 1354, 1368, 1373, 1385, 1387, 1388, 1390, 1396, 1397, 1416, 1424, 1480, 1487, 1492, 1494, 1499, 1506, 1512, 1533, 1690, 1736, 2294, 3013, 3018, 3023, 3028, 3033, 3069, 3070, 3077, 3078, 3080, 3082, 3085, 3093, 3107, 3152, 3156, 3169, 3508, 3829
Zero-point energy: 8.769 eV
Entropy at 298.15 K (vibrations below 60 cm^-1 counted as 60): 568.7 J/(mol K)
Rotational constants (GHz): 0.673, 0.237, 0.198

**N#C[C@@H]1CNCNC[C@@H]2CC[C@H](S(=O)(=O)c3ccccn3)C[C@H]21, C16H22N4O2S**

45
N#C[C@@H]1CNCNC[C@@H]2CC[C@H](S(=O)(=O)c3ccccn3)C[C@H]21
H -1.6573 1.1534 0.7602
C -0.8543 0.7099 0.1720
H 0.2417 -4.7982 2.0653
C -0.3338 1.9026 -4.7717
C 0.1314 0.7462 2.6571
H 0.9358 -3.4078 -1.0592
C 0.2090 -0.6461 2.0302
H -0.4968 -3.4998 -0.0440
H 1.8422 1.8199 1.8741
N 1.2912 -3.3673 0.9917
H 1.3980 0.7063 -4.3143
H 2.0057 -2.6841 1.1797
H 0.3730 -1.7011 3.8947
C -1.1276 3.2013 -2.9286
C -0.5465 -0.7089 0.6765
H 1.2210 1.1412 -0.2490
H -1.2091 0.6748 -0.8581
H 0.4130 2.8063 2.0970
H -0.4043 1.5547 -5.7914
H -1.4913 -1.2345 0.8293
C -0.0680 2.6733 -2.2088
C 0.2499 -1.5025 -0.3887
H 1.2694 -0.8465 1.8466
C -0.3253 -1.6602 3.0451
O 1.3762 3.9002 -0.3886
O -1.0780 3.7348 -0.0610
H -1.2111 -3.4923 3.0845
S 0.1592 3.1526 -0.5048
C 0.3875 1.5830 0.2980
N -0.9159 -1.3385 -2.7364
H -2.0574 3.1840 -4.8675
H 1.3236 -3.7599 3.0033
H -1.2740 -1.2748 3.4259
C -1.2513 2.8053 -4.2559
H -0.9156 0.9875 2.8536
N -0.5878 -2.9723 2.4844
H 1.2367 -1.0383 -0.4990
C 0.5880 -3.7705 2.1886
C 0.7580 1.8234 1.7731
C -0.3987 -1.3915 -1.7026
C 0.4734 -3.0166 -0.1508
C 0.6809 1.4272 -3.9467
H 0.6316 0.7362 3.6273
N 0.8268 1.8075 -2.6775
H -1.8190 3.8802 -2.4534

Frequencies (harmonic, cm-1): 15, 29, 41, 63, 81, 99, 107, 141, 151, 164, 182, 205, 225, 235, 246, 285, 293, 302, 332, 347, 367, 385, 402, 407, 439, 456, 480, 499, 513, 540, 549, 558, 583, 601, 618, 631, 648, 741, 750, 764, 783, 788, 831, 835, 886, 914, 920, 924, 943, 960, 981, 986, 994, 1003, 1010, 1019, 1026, 1058, 1063, 1076, 1090, 1106, 1122, 1136, 1143, 1147, 1161, 1166, 1185, 1193, 1198, 1203, 1225, 1249, 1260, 1267, 1284, 1288, 1297, 1315, 1319, 1333, 1334, 1341, 1362, 1365, 1371, 1374, 1380, 1389, 1395, 1405, 1414, 1441, 1464, 1488, 1490, 1491, 1493, 1497, 1501, 1506, 1515, 1523, 1615, 1630, 2281, 2946, 2979, 3012, 3015, 3036, 3037, 3055, 3057, 3058, 3059, 3068, 3078, 3083, 3108, 3108, 3113, 3190, 3200, 3217, 3224, 3557, 3597
Zero-point energy: 10.292 eV
Entropy at 298.15 K (vibrations below 60 cm^-1 counted as 60): 614.7 J/(mol K)
Rotational constants (GHz): 0.422, 0.176, 0.138

**N#C[C@@H]1CNCO1, C4H6N2O**

13
N#C[C@@H]1CNCO1
N -0.8651 1.4897 2.4702
H -1.3587 -1.0632 0.1540
C -0.5154 0.4957 -0.8313
H 0.5517 -2.2434 0.4278
H -1.4502 1.0457 -0.7946
C 0.4725 0.8779 0.2862
H -0.0360 0.6515 -1.7970
N -0.7123 -0.9306 -0.6145
C -0.2538 1.2292 1.5237
H 1.2001 -1.5917 -1.1046
O 1.2430 -0.2894 0.4870
H 1.1276 1.7042 0.0161
C 0.5967 -1.3756 -0.2232

Frequencies (harmonic, cm-1): 65, 166, 227, 314, 476, 553, 704, 767, 846, 879, 910, 978, 993, 1010, 1073, 1151, 1158, 1211, 1272, 1322, 1334, 1376, 1403, 1484, 1498, 1543, 2285, 3062, 3075, 3096, 3142, 3157, 3519
Zero-point energy: 2.855 eV
Entropy at 298.15 K (vibrations below 60 cm^-1 counted as 60): 333.2 J/(mol K)
Rotational constants (GHz): 5.332, 2.198, 1.983

**N#C[C@@H]1CNCO[C@@H]2CCCCC[C@H]12, C11H18N2O**

32
N#C[C@@H]1CNCO[C@@H]2CCCCC[C@H]12
H -0.0269 -0.2298 2.0840
N 2.9626 1.0850 0.7307
C -0.0364 2.9475 -0.3815
H 0.6661 2.0987 1.3597
H 0.0007 -2.4085 0.0266
C -1.8007 -0.3167 -1.6974
H 3.7586 0.7097 0.2364
H -1.2598 0.8682 0.4621
C 2.4113 0.0756 1.5880
H -3.2818 -1.8101 -1.3249
H 1.8577 0.5441 2.4054
H 2.0072 1.1280 -1.1713
H 3.2443 -0.4806 2.0128
C -2.0208 -1.7932 0.4174
C -0.2634 0.5693 0.1230
H -2.5191 -0.9806 0.9537
C 0.6216 1.8280 0.3013
H -1.8910 -0.3893 -2.7827
H -0.1475 0.9949 -1.9885
N -0.5674 3.8100 -0.9401
O 1.5605 -0.8658 0.9532
C -0.5459 -1.8834 0.8124
H -1.6761 -2.4565 -1.5795
H -0.4279 -2.4830 1.7152
H 2.4320 2.6873 -0.4776
C -0.3869 0.1451 -1.3459
H 0.3443 -0.6344 -1.5741
C -2.2279 -1.6486 -1.0900
H -2.4969 0.4671 -1.3846
C 2.0529 1.6948 -0.2377
C 0.1733 -0.5625 1.0565
H -2.5165 -2.7105 0.7374

Frequencies (harmonic, cm-1): 61, 92, 126, 134, 154, 206, 240, 265, 280, 303, 322, 359, 370, 412, 449, 496, 503, 537, 612, 634, 670, 740, 766, 811, 848, 873, 894, 924, 957, 966, 975, 976, 1013, 1034, 1060, 1073, 1084, 1098, 1125, 1148, 1166, 1170, 1211, 1215, 1228, 1246, 1251, 1295, 1303, 1308, 1320, 1336, 1350, 1356, 1369, 1381, 1383, 1398, 1399, 1405, 1420, 1428, 1438, 1490, 1493, 1496, 1505, 1511, 1520, 1523, 1528, 2289, 2971, 3018, 3021, 3023, 3027, 3030, 3032, 3034, 3045, 3051, 3067, 3073, 3076, 3079, 3085, 3092, 3112, 3558
Zero-point energy: 7.793 eV
Entropy at 298.15 K (vibrations below 60 cm^-1 counted as 60): 458.4 J/(mol K)
Rotational constants (GHz): 0.904, 0.630, 0.420

**N#C[C@@H]1CO[C@@H]2CNC[C@@H]12, C7H10N2O**

20
N#C[C@@H]1CO[C@@H]2CNC[C@@H]12
C -1.9637 -0.6502 0.3387
H -2.4794 -1.4372 0.8838
H -0.0605 -1.3076 1.0549
H 1.4357 -0.9424 -2.2760
C 1.3220 -1.1316 -1.2108
N 2.7853 2.0332 -1.6927
O -0.0064 -1.6255 -0.9828
H -0.0108 0.9963 2.0130
H -0.4408 0.8726 -1.0014
H -2.4646 -0.5015 -0.6190
N -1.9437 0.6153 1.1224
H -2.2550 0.4607 2.0680
H 2.0158 -0.0199 0.5523
C 1.4821 0.1883 -0.3756
C -0.4907 -0.9031 0.1259
C -0.5772 1.2134 1.1022
C 0.0238 0.4986 -0.0853
H 2.0565 -1.8730 -0.8966
C 2.2111 1.2212 -1.1022
H -0.6394 2.2924 0.9814

Frequencies (harmonic, cm-1): 69, 112, 135, 162, 240, 319, 372, 470, 498, 558, 564, 608, 668, 730, 866, 914, 917, 975, 989, 1008, 1045, 1056, 1095, 1117, 1147, 1166, 1178, 1202, 1204, 1244, 1268, 1294, 1306, 1337, 1352, 1369, 1391, 1417, 1434, 1451, 1526, 1528, 1534, 2293, 2953, 3014, 3048, 3052, 3059, 3074, 3103, 3117, 3121, 3584
Zero-point energy: 4.603 eV
Entropy at 298.15 K (vibrations below 60 cm^-1 counted as 60): 385.6 J/(mol K)
Rotational constants (GHz): 2.430, 1.056, 0.789

**N#C[C@@H]1CO[C@H]2CNC[C@H]12, C7H10N2O**

20
N#C[C@@H]1CO[C@H]2CNC[C@H]12
H -1.6357 0.5186 1.3643
C 0.4572 -0.0463 -2.1185
H 1.2620 0.4303 -2.6726
H 0.7891 -2.3738 1.5059
C -0.3258 0.9977 -1.2388
H -0.2196 -0.5403 -2.8157
N -2.9166 0.7068 -1.4899
C 0.3081 -0.8960 -0.0383
O 1.0448 -1.0111 -1.2341
C -1.7732 0.8456 -1.3840
H -0.3859 1.5739 2.0328
H -0.0614 2.0171 -1.5109
C -0.5593 0.6504 1.4838
H 1.9426 -1.0313 1.3343
N 0.0192 -0.5227 2.2041
H 1.1691 0.9890 0.2671
C 0.1569 0.5928 0.1516
C 0.8863 -1.3123 1.2907
H 0.5259 -0.2344 3.0255
H -0.6838 -1.3539 -0.1574

Frequencies (harmonic, cm-1): 66, 100, 141, 185, 230, 325, 378, 454, 491, 565, 601, 665, 713, 760, 813, 876, 922, 955, 978, 999, 1022, 1063, 1082, 1121, 1140, 1163, 1173, 1188, 1224, 1247, 1252, 1287, 1302, 1340, 1360, 1370, 1392, 1415, 1423, 1452, 1522, 1529, 1536, 2290, 2981, 3022, 3044, 3051, 3059, 3103, 3106, 3109, 3126, 3587
Zero-point energy: 4.606 eV
Entropy at 298.15 K (vibrations below 60 cm^-1 counted as 60): 384.4 J/(mol K)
Rotational constants (GHz): 2.100, 1.254, 0.919